## Effects of one substituent, calculated (isolated molecules, 298.15 K, ±0.02 eV)

### Bond dissociation enthalpy

substituent	molecule	product	bond dissociation enthalpy (eV)
chloro	O=[N+]([O-])c1cc(Cl)[nH]n1	O=[N+]([O-])C1=N[N]C(Cl)=C1 + [H]	4.650
phenyl	O=[N+]([O-])c1cc(-c2ccccc2)[nH]n1	O=[N+]([O-])C1=N[N]C(c2ccccc2)=C1 + [H]	4.445
difluoromethyl	O=[N+]([O-])c1cc(C(F)F)[nH]n1	O=[N+]([O-])C1=N[N]C(C(F)F)=C1 + [H]	4.895
H	O=[N+]([O-])c1cc[nH]n1	O=[N+]([O-])C1=N[N]C=C1 + [H]	4.934
4-methoxyphenyl	COc1ccc(-c2cc([N+](=O)[O-])n[nH]2)cc1	COc1ccc(C2=CC([N+](=O)[O-])=N[N]2)cc1 + [H]	4.323
methyl	Cc1cc([N+](=O)[O-])n[nH]1	CC1=CC([N+](=O)[O-])=N[N]1 + [H]	4.721
methoxy	COc1cc([N+](=O)[O-])n[nH]1	COC1=CC([N+](=O)[O-])=N[N]1 + [H]	4.268
dimethylamino	CN(C)c1cc([N+](=O)[O-])n[nH]1	CN(C)C1=CC([N+](=O)[O-])=N[N]1 + [H]	3.798
hydroxy	O=[N+]([O-])c1cc(O)[nH]n1	O=[N+]([O-])C1=N[N]C(O)=C1 + [H]	4.268
acetoxy	CC(=O)Oc1cc([N+](=O)[O-])n[nH]1	CC(=O)OC1=CC([N+](=O)[O-])=N[N]1 + [H]	4.577
methylsulfonyl	CS(=O)(=O)c1cc([N+](=O)[O-])n[nH]1	CS(=O)(=O)C1=CC([N+](=O)[O-])=N[N]1 + [H]	4.989
methoxycarbonyl	COC(=O)c1cc([N+](=O)[O-])n[nH]1	COC(=O)C1=CC([N+](=O)[O-])=N[N]1 + [H]	5.093
amino	Nc1cc([N+](=O)[O-])n[nH]1	NC1=CC([N+](=O)[O-])=N[N]1 + [H]	4.007
carboxy	O=C(O)c1cc([N+](=O)[O-])n[nH]1	O=C(O)C1=CC([N+](=O)[O-])=N[N]1 + [H]	5.106

substituent	molecule	product	bond dissociation enthalpy (eV)
hydroxy	O=C(NO)Nc1ccco1	O=[C]Nc1ccco1 + [NH]O	3.379
propargyl	C#CCNC(=O)Nc1ccco1	C#CC[NH] + O=[C]Nc1ccco1	4.143
phenyl	O=C(Nc1ccccc1)Nc1ccco1	O=[C]Nc1ccco1 + [NH]c1ccccc1	3.595
H	NC(=O)Nc1ccco1	[NH2] + O=[C]Nc1ccco1	4.254
carboxymethyl	O=C(O)CNC(=O)Nc1ccco1	[NH]CC(=O)O + O=[C]Nc1ccco1	4.154
mercapto	O=C(NS)Nc1ccco1	O=[C]Nc1ccco1 + [NH]S	3.452
2-furyl	O=C(Nc1ccco1)Nc1ccco1	O=[C]Nc1ccco1 + [NH]c1ccco1	3.083
methylsulfonyl	CS(=O)(=O)NC(=O)Nc1ccco1	CS([NH])(=O)=O + O=[C]Nc1ccco1	4.150

### Esterification with methanol with CO

substituent	molecule	product	reaction enthalpy (eV)
phenyl	CP(C)NC(C(=O)O)c1ccccc1	COC(=O)C(NP(C)C)c1ccccc1 + O	-0.198
benzyl	CP(C)NC(Cc1ccccc1)C(=O)O	COC(=O)C(Cc1ccccc1)NP(C)C + O	-0.202
2-thienyl	CP(C)NC(C(=O)O)c1cccs1	COC(=O)C(NP(C)C)c1cccs1 + O	-0.241
cyano	CP(C)NC(C#N)C(=O)O	COC(=O)C(C#N)NP(C)C + O	-0.253
H	CP(C)NCC(=O)O	COC(=O)CNP(C)C + O	-0.219
difluoromethyl	CP(C)NC(C(=O)O)C(F)F	COC(=O)C(NP(C)C)C(F)F + O	-0.187
trifluoromethyl	CP(C)NC(C(=O)O)C(F)(F)F	COC(=O)C(NP(C)C)C(F)(F)F + O	-0.245
carbamoyl	CP(C)NC(C(N)=O)C(=O)O	COC(=O)C(NP(C)C)C(N)=O + O	-0.057
4-nitrophenyl	CP(C)NC(C(=O)O)c1ccc([N+](=O)[O-])cc1	COC(=O)C(NP(C)C)c1ccc([N+](=O)[O-])cc1 + O	-0.236